Bond strengths (calculated, gas phase, 298.15 K, some bonds left out, machine-learned potential, ±2 kJ/mol)

**CC(=O)Nc1c[nH]c(N)n1**

bond: radicals formed | bond dissociation enthalpy (kJ/mol)
- C-C: [CH3] + Nc1nc(N[C]=O)c[nH]1 | 372
- C-N: C[C]=O + [NH]c1c[nH]c(N)n1 | 335
- C-N: CC([NH])=O + Nc1n[c]c[nH]1 | 495
- C-N: CC(=O)Nc1c[nH][c]n1 + [NH2] | 463
- C-H: [CH2]C(=O)Nc1c[nH]c(N)n1 + [H] | 408
- N-H: CC(=O)[N]c1c[nH]c(N)n1 + [H] | 388
- C-H: CC(=O)Nc1[c][nH]c(N)n1 + [H] | 479
- N-H: CC(=O)NC1=C[N]C(N)=N1 + [H] | 319
- N-H: CC(=O)Nc1c[nH]c([NH])n1 + [H] | 341

**N#CC1CCN(F)CC1**

- C-C: [C]#N + FN1CC[CH]CC1 | 499
- F-N: N#CC1CC[N]CC1 + [F] | 300
- C-H: N#C[C]1CCN(F)CC1 + [H] | 381
- C-H: N#CC1[CH]CN(F)CC1 + [H] | 426
- C-H: N#CC1C[CH]N(F)CC1 + [H] | 404

**C=CCC(O)CC1CC1**

- C-C: [CH]=C + [CH2]C(O)CC1CC1 | 426
- C-C: [CH2]C=C + O[CH]CC1CC1 | 303
- C-O: C=CC[CH]CC1CC1 + [OH] | 407
- C-C: C=CC[CH]O + [CH2]C1CC1 | 350
- C-C: [CH2]C(O)CC=C + [CH]1CC1 | 415
- C-H: [CH]=CCC(O)CC1CC1 + [H] | 465
- C-H: C=[C]CC(O)CC1CC1 + [H] | 449
- C-H: C=C[CH]C(O)CC1CC1 + [H] | 364
- C-H: C=CC[C](O)CC1CC1 + [H] | 392
- O-H: C=CCC([O])CC1CC1 + [H] | 446
- C-H: C=CCC(O)[CH]C1CC1 + [H] | 411
- C-H: C=CCC(O)C[C]1CC1 + [H] | 442
- C-H: C=CCC(O)CC1[CH]C1 + [H] | 453

**NS(=O)(=O)c1nc(O)nnc1S(=O)(=O)c1nnno1**

- N-S: [NH2] + O=[S](=O)c1nc(O)nnc1S(=O)(=O)c1nnno1 | 342
- C-S: N[S](=O)=O + O=S(=O)(c1[c]nc(O)nn1)c1nnno1 | 303
- C-O: NS(=O)(=O)c1n[c]nnc1S(=O)(=O)c1nnno1 + [OH] | 508
- C-S: NS(=O)(=O)c1[c]nnc(O)n1 + O=[S](=O)c1nnno1 | 323
- N-H: [NH]S(=O)(=O)c1nc(O)nnc1S(=O)(=O)c1nnno1 + [H] | 465
- O-H: NS(=O)(=O)c1nc([O])nnc1S(=O)(=O)c1nnno1 + [H] | 395

**C=C(C)C=CCOO**

- C-C: C=[C]C=CCOO + [CH3] | 387
- C-C: C=[C]C + [CH]=CCOO | 479
- C-O: [CH2]C=CC(=C)C + [O]O | 213
- O-O: C=C(C)C=CC[O] + [OH] | 187
- C-H: [CH]=C(C)C=CCOO + [H] | 473
- C-H: [CH2]C(=C)C=CCOO + [H] | 380
- C-H: C=C(C)[C]=CCOO + [H] | 434
- C-H: C=C(C)C=[C]COO + [H] | 459
- O-H: C=C(C)C=CCO[O] + [H] | 359

**Cc1nccc(CO)n1**

- C-C: [CH3] + OCc1ccn[c]n1 | 432
- C-C: Cc1n[c]ccn1 + [CH2]O | 406
- C-O: [CH2]c1ccnc(C)n1 + [OH] | 357
- C-H: [CH2]c1nccc(CO)n1 + [H] | 387
- C-H: Cc1n[c]cc(CO)n1 + [H] | 448
- C-H: Cc1nc[c]c(CO)n1 + [H] | 480
- C-H: Cc1nccc([CH]O)n1 + [H] | 332
- O-H: Cc1nccc(C[O])n1 + [H] | 446

**N#CCc1cc(=O)cco1**

- C-C: [C]#N + [CH2]c1cc(=O)cco1 | 442
- C-C: [CH2]C#N + O=c1c[c]occ1 | 401
- C-H: N#C[CH]c1cc(=O)cco1 + [H] | 353
- C-H: N#CCc1[c]c(=O)cco1 + [H] | 489
- C-H: N#CCc1cc(=O)[c]co1 + [H] | 489
- C-H: N#CCc1cc(=O)c[c]o1 + [H] | 474

**Cc1cccc2c(C(Oc3ccccc3Br)P(C)C)cc(F)cc12**

- C-C: [CH3] + CP(C)C(Oc1ccccc1Br)c1cc(F)cc2[c]cccc12 | 434
- C-C: Cc1cccc2[c]cc(F)cc12 + CP(C)[CH]Oc1ccccc1Br | 415
- C-O: Cc1cccc2c([CH]P(C)C)cc(F)cc12 + [O]c1ccccc1Br | 223
- C-O: Cc1cccc2c(C([O])P(C)C)cc(F)cc12 + Brc1[c]cccc1 | 391
- C-Br: Cc1cccc2c(C(Oc3[c]cccc3)P(C)C)cc(F)cc12 + [Br] | 350
- C-P: Cc1cccc2c([CH]Oc3ccccc3Br)cc(F)cc12 + C[P]C | 247
- C-P: C[P]C(Oc1ccccc1Br)c1cc(F)cc2c(C)cccc12 + [CH3] | 321
- C-F: Cc1cccc2c(C(Oc3ccccc3Br)P(C)C)c[c]cc12 + [F] | 530
- C-H: [CH2]c1cccc2c(C(Oc3ccccc3Br)P(C)C)cc(F)cc12 + [H] | 373
- C-H: Cc1[c]ccc2c(C(Oc3ccccc3Br)P(C)C)cc(F)cc12 + [H] | 471
- C-H: Cc1c[c]cc2c(C(Oc3ccccc3Br)P(C)C)cc(F)cc12 + [H] | 472
- C-H: Cc1cc[c]c2c(C(Oc3ccccc3Br)P(C)C)cc(F)cc12 + [H] | 467
- C-H: Cc1cccc2c([C](Oc3ccccc3Br)P(C)C)cc(F)cc12 + [H] | 372
- C-H: Cc1cccc2c(C(Oc3[c]cccc3Br)P(C)C)cc(F)cc12 + [H] | 472
- C-H: Cc1cccc2c(C(Oc3c[c]ccc3Br)P(C)C)cc(F)cc12 + [H] | 473
- C-H: Cc1cccc2c(C(Oc3cc[c]cc3Br)P(C)C)cc(F)cc12 + [H] | 476
- C-H: Cc1cccc2c(C(Oc3ccc[c]c3Br)P(C)C)cc(F)cc12 + [H] | 476
- C-H: [CH2]P(C)C(Oc1ccccc1Br)c1cc(F)cc2c(C)cccc12 + [H] | 413
- C-H: Cc1cccc2c(C(Oc3ccccc3Br)P(C)C)[c]c(F)cc12 + [H] | 486
- C-H: Cc1cccc2c(C(Oc3ccccc3Br)P(C)C)cc(F)[c]c12 + [H] | 481